## Calculated bonds broken and formed (gas phase, 298.15 K, bond dissociation enthalpies in kJ/mol, machine-learned potential, ±2 kJ/mol)

CP(C)(=O)c1cccc(C=O)c1 + hydrogen peroxide, OO → CP(C)(=O)c1cccc(O)c1 + formic acid, O=CO
Broken: C-C in CP(C)(=O)c1cccc(C=O)c1 414.6, O-O in hydrogen peroxide, OO 209.5
Formed: C-O in CP(C)(=O)c1cccc(O)c1 469.5, C-O in formic acid, O=CO 456.8
ΔH = 624.1 - 926.3 = -302.2 kJ/mol